# Reaction enthalpies from bond strengths, computed (gas phase, 298.15 K, bond dissociation enthalpies in kJ/mol, from a machine-learned potential, ±2 kJ/mol)

O=C(CF)NC[N+](=O)[O-] + water, O -> O=C(O)NC[N+](=O)[O-] + fluoromethane, CF: ΔH -12.9 kJ/mol
  broken: C-C in O=C(CF)NC[N+](=O)[O-] 380.6, O-H in water, O 496.4
  formed: C-O in O=C(O)NC[N+](=O)[O-] 467.2, C-H in fluoromethane, CF 422.7

O=C(CS)NCBr + hydrogen sulfide, S -> SCS + O=CNCBr: ΔH 52.7 kJ/mol
  broken: C-C in O=C(CS)NCBr 348.7, S-H in hydrogen sulfide, S 380.5
  formed: C-S in SCS 282.0, C-H in O=CNCBr 394.5

O=C(CS)NCCCO + ammonia, N -> NCCCO + NC(=O)CS: ΔH 32.6 kJ/mol
  broken: C-N in O=C(CS)NCCCO 429.1, N-H in ammonia, N 448.6
  formed: C-N in NCCCO 370.2, N-H in NC(=O)CS 474.9